Computed vibrations of C[Si](C)(C)[C@@H](O)CC(=O)CC(F)(F)F, C8H15F3O2Si (gas phase, harmonic)

Harmonic vibrations (cm^-1): 21, 30, 54, 58, 79, 104, 123, 141, 152, 159, 172, 182, 189, 205, 221, 260, 309, 338, 347, 395, 430, 497, 511, 524, 544, 595, 645, 680, 680, 700, 707, 728, 764, 778, 833, 844, 867, 869, 883, 893, 934, 1026, 1081, 1093, 1170, 1172, 1196, 1245, 1287, 1288, 1291, 1295, 1300, 1323, 1384, 1393, 1400, 1435, 1458, 1461, 1463, 1463, 1470, 1473, 1479, 1763, 2992, 3026, 3028, 3031, 3032, 3074, 3076, 3107, 3108, 3109, 3111, 3118, 3124, 3150, 3794
Zero-point energy: 141.1 kcal/mol
Entropy at 298.15 K (vibrations below 60 cm^-1 counted as 60): 571.0 J/(mol K)
Rotational constants (GHz): 1.056, 0.284, 0.255